Electron affinities of radicals, computed (isolated molecules, 298.15 K, ±2 kJ/mol)

radical: anion; electron affinity (kJ/mol)
- CC(F)CC[S]: CC(F)CC[S-]; 215.6
- CC(F)C[CH]S(C)(=O)=O: CC(F)C[CH-]S(C)(=O)=O; 218.1
- [CH2]S(=O)(=O)CCC(C)F: [CH2-]S(=O)(=O)CCC(C)F; 228.8